Heats of reaction (calculated, gas phase, 298.15 K, ±4 kJ/mol)

reaction	type	heat of reaction (kJ/mol)	ΔG (kJ/mol)	log10 K
COC(COC(F)(F)F)(OC)Oc1ccccc1 + ClCl → COC(COC(F)(F)F)(OCCl)Oc1ccccc1 + Cl	chlorination of a saturated carbon	-125	-120	21.0
COC(COC(F)(F)F)(OC)Oc1ccccc1 + ClCl → COC(COC(F)(F)F)(OC)Oc1cccc(Cl)c1 + Cl	chlorination of the aromatic ring	-117	-113	19.8
COC(COC(F)(F)F)(OC)Oc1ccccc1 + ClCl → COC(COC(F)(F)F)(OC)Oc1ccc(Cl)cc1 + Cl	chlorination of the aromatic ring	-121	-118	20.7
COC(COC(F)(F)F)(OC)Oc1ccccc1 + O[N+](=O)[O-] → COC(COC(F)(F)F)(OC)Oc1cccc([N+](=O)[O-])c1 + O	nitration of the aromatic ring with nitric acid	-125	-116	20.4
COC(COC(F)(F)F)(OC)Oc1ccccc1 + C → COC(C)(OC)Oc1ccccc1 + COC(F)(F)F	exchange of groups with methane	7	-6	1.1
COC(COC(F)(F)F)(OC)Oc1ccccc1 + ClCl → COC(OC)(Oc1ccccc1)C(Cl)OC(F)(F)F + Cl	chlorination of a saturated carbon	-105	-100	17.4
COC(COC(F)(F)F)(OC)Oc1ccccc1 + C → CCOC(F)(F)F + COC(OC)Oc1ccccc1	exchange of groups with methane	8	-7	1.2
COC(COC(F)(F)F)(OC)Oc1ccccc1 + O[N+](=O)[O-] → COC(COC(F)(F)F)(OC)Oc1ccccc1[N+](=O)[O-] + O	nitration of the aromatic ring with nitric acid	-104	-96	16.9
CN(C)c1ccc(C(=O)O)s1 → CN(C)c1cccs1 + O=C=O	loss of carbon dioxide	-8	-52	9.1
CN(C)c1ccc(C(=O)O)s1 + C → Cc1ccc(N(C)C)s1 + O=CO	exchange of groups with methane	51	42	-7.3
CN(C)c1ccc(C(=O)O)s1 + ClCl → CN(CCl)c1ccc(C(=O)O)s1 + Cl	chlorination of a saturated carbon	-132	-128	22.4
CN(C)c1ccc(C(=O)O)s1 + CN → CNC(=O)c1ccc(N(C)C)s1 + O	condensation of the acid with methylamine	-22	-20	3.5
CN(C)c1ccc(C(=O)O)s1 + CO → COC(=O)c1ccc(N(C)C)s1 + O	esterification with methanol	-20	-15	2.6
CN(C)c1ccc(C(=O)O)s1 + O[N+](=O)[O-] → CN(C)c1sc(C(=O)O)cc1[N+](=O)[O-] + O	nitration of the aromatic ring with nitric acid	-109	-101	17.7
CN(C)c1ccc(C(=O)O)s1 + ClCl → CN(C)c1sc(C(=O)O)cc1Cl + Cl	chlorination of the aromatic ring	-108	-104	18.3
CN(C)c1ccc(C(=O)O)s1 + O[N+](=O)[O-] → CN(C)c1cc([N+](=O)[O-])c(C(=O)O)s1 + O	nitration of the aromatic ring with nitric acid	-103	-95	16.6
COC(=O)N1CCNC1OC(F)(F)F + ClCl → COC(=O)N1C(Cl)CNC1OC(F)(F)F + Cl	chlorination of a saturated carbon	-126	-123	21.5
COC(=O)N1CCNC1OC(F)(F)F + O → CO + O=C(O)N1CCNC1OC(F)(F)F	hydrolysis of the C(=O)-O bond	19	14	-2.5
COC(=O)N1CCNC1OC(F)(F)F + ClCl → O=C(OCCl)N1CCNC1OC(F)(F)F + Cl	chlorination of a saturated carbon	-119	-115	20.2
NS(=O)(=O)c1sc(NO)nc1CC(=O)c1coc(NO)n1 + O → NS(=O)(=O)c1sc(NO)nc1CC(O)(O)c1coc(NO)n1	hydration of the carbonyl group	-4	48	-8.4
NS(=O)(=O)c1sc(NO)nc1CC(=O)c1coc(NO)n1 + NO → NS(=O)(=O)c1sc(NO)nc1CC(=NO)c1coc(NO)n1 + O	oxime formation	-32	-23	4.0
NS(=O)(=O)c1sc(NO)nc1CC(=O)c1coc(NO)n1 + CN → CN=C(Cc1nc(NO)sc1S(N)(=O)=O)c1coc(NO)n1 + O	imine formation with methylamine	6	14	-2.5
NS(=O)(=O)c1sc(NO)nc1CC(=O)c1coc(NO)n1 + [H][H] → NS(=O)(=O)c1sc(NO)nc1CC(O)c1coc(NO)n1	hydrogenation of the C=O bond	-45	-8	1.4
NS(=O)(=O)c1sc(NO)nc1CC(=O)c1coc(NO)n1 + C → Cc1coc(NO)n1 + NS(=O)(=O)c1sc(NO)nc1CC=O	exchange of groups with methane	40	26	-4.5
NS(=O)(=O)c1sc(NO)nc1CC(=O)c1coc(NO)n1 + CO → COC(O)(Cc1nc(NO)sc1S(N)(=O)=O)c1coc(NO)n1	addition of methanol to the carbonyl group	-24	31	-5.4
NS(=O)(=O)c1sc(NO)nc1CC(=O)c1coc(NO)n1 + C#N → N#CC(O)(Cc1nc(NO)sc1S(N)(=O)=O)c1coc(NO)n1	addition of hydrogen cyanide to the carbonyl group	-37	13	-2.2
NS(=O)(=O)c1sc(NO)nc1CC(=O)c1coc(NO)n1 + ClCl → NS(=O)(=O)c1sc(NO)nc1C(Cl)C(=O)c1coc(NO)n1 + Cl	chlorination of a saturated carbon	-93	-88	15.4
COCN1C(=O)CC(=O)NC1=O + ClCl → COCN1C(=O)NC(=O)C(Cl)C1=O + Cl	chlorination of a saturated carbon	-88	-84	14.7
COCN1C(=O)CC(=O)NC1=O + ClCl → COC(Cl)N1C(=O)CC(=O)NC1=O + Cl	chlorination of a saturated carbon	-110	-107	18.7
CC(=O)OC=C(c1ccco1)C1CC1 + O[N+](=O)[O-] → CC(=O)OC=C(c1cc([N+](=O)[O-])co1)C1CC1 + O	nitration of the aromatic ring with nitric acid	-117	-110	19.3
CC(=O)OC=C(c1ccco1)C1CC1 + BrBr → CC(=O)OC(Br)C(Br)(c1ccco1)C1CC1	addition of bromine to the C=C bond	-94	-42	7.3
CC(=O)OC=C(c1ccco1)C1CC1 + [H][H] → CCCC(=COC(C)=O)c1ccco1	opening of the three-membered ring with hydrogen	-156	-123	21.6
CC(=O)OC=C(c1ccco1)C1CC1 + C=CC=C → CC(=O)OC1CC=CCC1(c1ccco1)C1CC1	Diels-Alder reaction with 1,3-butadiene	-163	-96	16.8
CC(=O)OC=C(c1ccco1)C1CC1 + Cl → CC(=O)OCC(Cl)(c1ccco1)C1CC1	addition of hydrogen chloride to the C=C bond	-46	2	-0.3
CC(=O)OC=C(c1ccco1)C1CC1 + O[N+](=O)[O-] → CC(=O)OC=C(c1ccc([N+](=O)[O-])o1)C1CC1 + O	nitration of the aromatic ring with nitric acid	-110	-104	18.2
CC(=O)OC=C(c1ccco1)C1CC1 + [H][H] → CC(=O)OC=C(c1ccco1)C(C)C	opening of the three-membered ring with hydrogen	-152	-118	20.7
CC(=O)OC=C(c1ccco1)C1CC1 + ClCl → O=C(CCl)OC=C(c1ccco1)C1CC1 + Cl	chlorination of a saturated carbon	-95	-90	15.8